Reaction energies, calculated (gas phase, 298.15 K, from a machine-learned potential, ±0.6 kcal/mol):

reaction	type	ΔH (kcal/mol)	Gibbs energy of reaction (kcal/mol)	log10 K
O=CNc1cccnc1 + OO (hydrogen peroxide) -> O=C(O)Nc1cccnc1 + O (water)	oxidation of the C(=O)-H group with hydrogen peroxide	-83.7	-82.5	60.5
C=CC1CCCC(O)O1 + Cl (hydrogen chloride) -> OC1CCCC(CCCl)O1	addition of hydrogen chloride to the C=C bond	-17.0	-6.3	4.6
CC=NCCO -> CC=NCC=O + [H][H] (hydrogen)	loss of hydrogen from the alcohol	19.9	10.7	-7.8
C#Cc1nc(C)cs1 + O[N+](=O)[O-] (nitric acid) -> C#Cc1nc(C)c([N+](=O)[O-])s1 + O (water)	nitration of the aromatic ring with nitric acid	-24.0	-22.7	16.6
C=CCNCC1CC1 + Cl (hydrogen chloride) -> ClCCCNCC1CC1	addition of hydrogen chloride to the C=C bond	-15.6	-4.6	3.4
COCC#CC(=O)OC + ClCl (chlorine) -> COC(=O)C#CCOCCl + Cl (hydrogen chloride)	chlorination of a saturated carbon	-32.1	-31.1	22.8
CC(C(=O)O)S(C)(=O)=O + CO (methanol) -> COC(=O)C(C)S(C)(=O)=O + O (water)	esterification with methanol	-5.9	-4.6	3.4
C=C(CCO)C1CO1 + [H][H] (hydrogen) -> CC(CCO)C1CO1	hydrogenation of the C=C bond	-29.8	-21.4	15.7
CS(=O)(=O)CSCN + OO (hydrogen peroxide) -> CS(=O)(=O)CS(=O)CN + O (water)	oxidation of the sulfur atom with hydrogen peroxide	-48.9	-47.1	34.5
Cc1cnccc1Cl + ClCl (chlorine) -> ClCc1cnccc1Cl + Cl (hydrogen chloride)	chlorination of a saturated carbon	-25.5	-25.0	18.3
C#CCC=COCCN + O (water) -> C#CCC(O)COCCN	addition of water to the C=C bond	-9.8	2.6	-1.9